## Reaction enthalpies from bond strengths (computed, gas phase, 298.15 K, bond dissociation enthalpies in kJ/mol, from a machine-learned potential, ±2 kJ/mol)

Cc1ccc(CCCO)cc1 + ClCl → Cc1ccc(CCC(O)Cl)cc1 + Cl: ΔH -147.4 kJ/mol
  broken: C-H in Cc1ccc(CCCO)cc1 395.7, Cl-Cl in ClCl 242.0
  formed: C-Cl in Cc1ccc(CCC(O)Cl)cc1 354.0, H-Cl in Cl 431.1

O=C(CCF)Oc1ccccc1 + C → Cc1ccccc1 + O=C(O)CCF: ΔH -31.7 kJ/mol
  broken: C-O in O=C(CCF)Oc1ccccc1 423.7, C-H in C 438.0
  formed: C-C in Cc1ccccc1 431.1, O-H in O=C(O)CCF 462.3